# Reaction energies (calculated, gas phase, 298.15 K, machine-learned potential, ±0.7 kcal/mol)

reaction: heat of reaction (kcal/mol) | ΔG (kcal/mol)
CSc1oc(C(N)=O)cc1[N+](=O)[O-] + water, O ⇌ CSc1ccc(C(N)=O)o1 + nitric acid, O[N+](=O)[O-]: 27.0 | 25.5
CSc1oc(C)cc1Cl + hydrogen chloride, Cl ⇌ CSc1ccc(C)o1 + chlorine, ClCl: 27.8 | 27.7
CSc1ccc(Cc2ccc(Cl)cc2)o1 + hydrogen chloride, Cl ⇌ CSc1ccc(Cc2ccccc2)o1 + chlorine, ClCl: 29.2 | 28.4
CSc1oc(F)cc1Cl + hydrogen chloride, Cl ⇌ CSc1ccc(F)o1 + chlorine, ClCl: 23.1 | 22.5
CN(C)c1ccc(S(C)=O)o1 + water, O ⇌ CSc1ccc(N(C)C)o1 + hydrogen peroxide, OO: 48.0 | 46.4
CSc1cc(Cl)c(N)o1 + hydrogen chloride, Cl ⇌ CSc1ccc(N)o1 + chlorine, ClCl: 27.1 | 26.6
acetic acid, CC(=O)O + CSc1ccc(N)o1 ⇌ CSc1ccc(NC(C)=O)o1 + water, O: -1.8 | -0.2
CS(=O)c1ccc(N[N+](=O)[O-])o1 + water, O ⇌ CSc1ccc(N[N+](=O)[O-])o1 + hydrogen peroxide, OO: 46.1 | 44.5
CSc1oc(O)cc1Cl + hydrogen chloride, Cl ⇌ CSc1ccc(O)o1 + chlorine, ClCl: 27.6 | 27.2
CSc1ccc(Cl)o1 + hydrogen chloride, Cl ⇌ 2-methylthiofuran, CSc1ccco1 + chlorine, ClCl: 26.6 | 26.2
N#Cc1ccc(-c2ccc(CCl)o2)cc1 + hydrogen chloride, Cl ⇌ Cc1ccc(-c2ccc(C#N)cc2)o1 + chlorine, ClCl: 25.3 | 24.5
CP(C)c1ccc(-c2ccc(CCl)cc2)o1 + hydrogen chloride, Cl ⇌ Cc1ccc(-c2ccc(P(C)C)o2)cc1 + chlorine, ClCl: 27.2 | 26.0